Tautomeric equilibria (computed, gas phase, 298.15 K, ±0.5 kcal/mol):

{"tautomer_a": "N=C(O)c1cccc(CCl)c1", "tautomer_b": "NC(=O)c1cccc(CCl)c1", "delta_h_a_to_b_kcal_per_mol": -11.5, "delta_g_a_to_b_kcal_per_mol": -11.8, "b_at_equilibrium": ">99"}